Conformers, computed (isolated molecules, atoms numbered as in the SMILES, hydrogens last, machine-learned potential, ±0.1 kcal/mol)

**O=C(O[C@]1(Oc2nccnn2)CCCCCO1)c1ccccc1**

conformer,shape,relative energy (kcal/mol)
1,O1-C2-O3-C4 10°; C2-O3-C4-O5 54°; O3-C4-O5-C6 65°; C4-O5-C6-N7 154°; O1-C2-C18-C19 16°,0.00
2,O1-C2-O3-C4 2°; C2-O3-C4-O5 -63°; O3-C4-O5-C6 166°; C4-O5-C6-N7 -165°; O1-C2-C18-C19 -180°,0.55
3,O1-C2-O3-C4 7°; C2-O3-C4-O5 -56°; O3-C4-O5-C6 -57°; C4-O5-C6-N7 -180°; O1-C2-C18-C19 178°,1.37
4,O1-C2-O3-C4 10°; C2-O3-C4-O5 57°; O3-C4-O5-C6 63°; C4-O5-C6-N7 159°; O1-C2-C18-C19 -163°,1.82
5,O1-C2-O3-C4 10°; C2-O3-C4-O5 53°; O3-C4-O5-C6 62°; C4-O5-C6-N7 -72°; O1-C2-C18-C19 -177°,2.24

**O=C(O[C@]12CC[C@@]1(C(F)F)S2)[C@H]1C[C@H]2C[C@@H]3CCCC[C@H]3[C@@H]2O1**

conformer,shape,relative energy (kcal/mol)
1,O1-C2-O3-C4 2°; C2-O3-C4-C5 -74°; C6-C7-C8-F9 -45°; O1-C2-C12-C13 -98°; C15 on C16 equatorial; C22 on C21 equatorial,0.00
2,O1-C2-O3-C4 1°; C2-O3-C4-C5 -78°; C6-C7-C8-F9 -44°; O1-C2-C12-C13 85°; C15 on C16 equatorial; C22 on C21 equatorial,0.27
3,O1-C2-O3-C4 5°; C2-O3-C4-C5 62°; C6-C7-C8-F9 -35°; O1-C2-C12-C13 -98°; C15 on C16 equatorial; C22 on C21 equatorial,1.74
4,O1-C2-O3-C4 -4°; C2-O3-C4-C5 -71°; C6-C7-C8-F9 -168°; O1-C2-C12-C13 -31°; C15 on C16 equatorial; C22 on C21 equatorial,3.20
5,O1-C2-O3-C4 -2°; C2-O3-C4-C5 -74°; C6-C7-C8-F9 -162°; O1-C2-C12-C13 20°; C15 on C16 equatorial; C22 on C21 equatorial,4.36

**O=C(O[C@]12CCC[C@H]1[C@H](Cl)CCO2)[C@H]1CNC[C@H]2CCCCC[C@@H]21**

conformer,shape,relative energy (kcal/mol)
1,O1-C2-O3-C4 4°; C2-O3-C4-C5 -64°; O1-C2-C14-C15 -84°,0.00
2,O1-C2-O3-C4 -1°; C2-O3-C4-C5 175°; O1-C2-C14-C15 -92°; O3 on C4 equatorial; C5 on C4 axial; C7 on C8 equatorial; Cl10 on C9 equatorial; C2 on C14 equatorial; C19 on C18 equatorial; C23 on C24 equatorial,0.55
3,O1-C2-O3-C4 0°; C2-O3-C4-C5 -61°; O1-C2-C14-C15 116°,0.64
4,O1-C2-O3-C4 5°; C2-O3-C4-C5 -63°; O1-C2-C14-C15 122°,0.68
5,O1-C2-O3-C4 6°; C2-O3-C4-C5 -65°; O1-C2-C14-C15 -89°; O3 on C4 equatorial; C5 on C4 axial; C7 on C8 equatorial; Cl10 on C9 equatorial; C2 on C14 equatorial; C19 on C18 equatorial; C23 on C24 equatorial,1.00